**Geometry of N#Cc1ccc(/C=C\C=C\C2CC2)cc1, C14H13N (calculated, gas phase, Å, at the energy minimum)**

28
N#Cc1ccc(/C=C\C=C\C2CC2)cc1 C14H13N
C 0.453 -0.333 -1.949
H -2.557 -1.666 -1.209
C -1.013 0.858 -3.994
C -0.359 -0.416 1.137
H 1.027 -0.830 -1.182
H -0.420 0.317 5.018
C -1.678 -1.127 -0.875
C -0.945 -0.412 -1.927
N 1.606 2.226 -5.880
H 1.241 -1.514 4.606
H -1.575 1.317 -4.794
C 1.112 0.343 -2.964
H 0.919 1.551 4.967
H -0.738 -1.274 3.012
C 1.544 -0.500 4.390
H 2.589 -0.289 4.555
H -2.042 -1.754 1.073
C -1.661 0.176 -2.977
C 0.552 0.592 4.637
C -0.136 -0.561 2.454
H 0.231 0.301 0.580
H -2.740 0.103 -2.986
H 2.191 0.394 -2.978
C 0.873 0.179 3.218
H 1.482 0.865 2.646
C 0.380 0.950 -3.986
C 1.058 1.654 -5.035
C -1.397 -1.151 0.443

Rotational constants (GHz): 1.312, 0.217, 0.194